**Vibrations (calculated, isolated molecules, harmonic)**

**O=C(O)C[C@@H](c1nsnc1O)[C@@]1(C(=O)O)CCC[C@H]2NCN[C@H]21, C13H18N4O5S**

Vibrational wavenumbers, cm⁻¹: 43, 50, 60, 69, 74, 81, 99, 130, 155, 168, 184, 188, 197, 222, 228, 257, 270, 292, 316, 347, 358, 366, 422, 459, 516, 526, 535, 560, 580, 593, 607, 623, 632, 637, 643, 655, 680, 703, 729, 758, 773, 781, 805, 823, 853, 859, 886, 896, 907, 914, 934, 951, 960, 1001, 1019, 1039, 1049, 1062, 1081, 1104, 1111, 1135, 1158, 1165, 1170, 1178, 1193, 1204, 1228, 1248, 1258, 1271, 1278, 1292, 1303, 1319, 1335, 1339, 1356, 1368, 1380, 1381, 1392, 1400, 1405, 1416, 1433, 1442, 1462, 1467, 1476, 1486, 1503, 1513, 1534, 1545, 1578, 1778, 1789, 2964, 2965, 3039, 3042, 3052, 3060, 3067, 3074, 3084, 3104, 3106, 3112, 3126, 3498, 3515, 3604, 3761, 3764
Zero-point energy: 867 kJ/mol
Entropy at 298.15 K (vibrations below 60 cm^-1 counted as 60): 614.6 J/(mol K)
Rotational constants (GHz): 0.327, 0.213, 0.183

**O=C(O)C[C@@H](c1nsnc1O)[C@]1(C(=O)O)CCC[C@@H]2NCN[C@@H]21, C13H18N4O5S**

Vibrational wavenumbers, cm⁻¹: 34, 40, 42, 46, 69, 78, 94, 127, 155, 170, 184, 203, 214, 224, 236, 247, 265, 293, 332, 356, 360, 379, 408, 434, 464, 506, 507, 511, 547, 575, 604, 629, 633, 638, 659, 668, 684, 692, 725, 757, 783, 801, 806, 839, 859, 866, 878, 904, 905, 910, 924, 935, 947, 985, 1006, 1016, 1048, 1063, 1084, 1107, 1117, 1131, 1149, 1156, 1163, 1168, 1180, 1207, 1212, 1222, 1243, 1266, 1270, 1295, 1306, 1326, 1330, 1347, 1354, 1360, 1379, 1388, 1389, 1397, 1407, 1412, 1416, 1442, 1448, 1463, 1474, 1479, 1486, 1497, 1509, 1543, 1584, 1765, 1812, 3002, 3034, 3043, 3045, 3054, 3075, 3083, 3086, 3096, 3102, 3103, 3128, 3166, 3508, 3534, 3702, 3742, 3770
Zero-point energy: 866 kJ/mol
Entropy at 298.15 K (vibrations below 60 cm^-1 counted as 60): 617.4 J/(mol K)
Rotational constants (GHz): 0.337, 0.203, 0.194

**O=C(O)C[C@@]1(F)CCO[C@@H]1[N+](=O)[O-], C6H8FNO5**

Vibrational wavenumbers, cm⁻¹: 40, 55, 83, 106, 140, 180, 218, 256, 316, 327, 341, 402, 456, 500, 533, 630, 656, 666, 674, 701, 783, 846, 868, 916, 923, 944, 967, 1003, 1023, 1124, 1137, 1180, 1187, 1206, 1245, 1274, 1294, 1318, 1327, 1342, 1378, 1400, 1407, 1438, 1462, 1477, 1532, 1637, 1813, 3065, 3067, 3090, 3115, 3149, 3152, 3159, 3766
Zero-point energy: 408 kJ/mol
Entropy at 298.15 K (vibrations below 60 cm^-1 counted as 60): 451.2 J/(mol K)
Rotational constants (GHz): 1.258, 0.632, 0.545

**O=C(O)C[C@@]1(O)C[C@@H]1COc1ncsc1C#CCl, C11H10ClNO4S**

Vibrational wavenumbers, cm⁻¹: 16, 26, 31, 46, 62, 82, 98, 119, 149, 198, 219, 240, 276, 285, 312, 337, 354, 378, 403, 420, 455, 483, 497, 518, 523, 526, 602, 644, 661, 678, 705, 718, 767, 796, 822, 843, 882, 888, 907, 939, 948, 967, 1009, 1050, 1060, 1100, 1111, 1164, 1186, 1206, 1227, 1264, 1295, 1306, 1315, 1340, 1365, 1390, 1410, 1424, 1442, 1453, 1459, 1496, 1513, 1582, 1806, 2278, 3054, 3081, 3106, 3145, 3152, 3179, 3233, 3240, 3756, 3765
Zero-point energy: 525 kJ/mol
Entropy at 298.15 K (vibrations below 60 cm^-1 counted as 60): 570.3 J/(mol K)
Rotational constants (GHz): 0.394, 0.248, 0.211

**O=C(O)C[C@@]1(O)C[C@H]1COc1ncsc1C#CCl, C11H10ClNO4S**

Vibrational wavenumbers, cm⁻¹: 28, 34, 54, 68, 82, 96, 101, 113, 162, 208, 213, 250, 260, 284, 298, 328, 355, 376, 421, 431, 453, 473, 498, 524, 528, 541, 582, 635, 669, 687, 713, 741, 787, 802, 838, 852, 882, 892, 914, 944, 949, 984, 1007, 1035, 1059, 1100, 1108, 1164, 1188, 1214, 1230, 1270, 1282, 1300, 1302, 1330, 1370, 1399, 1412, 1424, 1443, 1454, 1465, 1519, 1523, 1580, 1794, 2270, 3054, 3057, 3104, 3131, 3144, 3186, 3235, 3244, 3721, 3729
Zero-point energy: 526 kJ/mol
Entropy at 298.15 K (vibrations below 60 cm^-1 counted as 60): 564.7 J/(mol K)
Rotational constants (GHz): 0.408, 0.288, 0.189

**O=C(O)C[C@@H]1CCC[C@@H]1NC(=O)c1ccccc1, C14H17NO3**

Vibrational wavenumbers, cm⁻¹: 32, 38, 56, 74, 84, 119, 128, 146, 162, 183, 232, 272, 288, 341, 389, 410, 419, 449, 509, 511, 524, 612, 625, 647, 676, 692, 702, 723, 749, 794, 813, 848, 862, 864, 880, 897, 901, 920, 945, 953, 983, 996, 1015, 1016, 1023, 1040, 1049, 1061, 1104, 1107, 1147, 1153, 1171, 1177, 1202, 1213, 1232, 1250, 1277, 1287, 1305, 1318, 1327, 1331, 1334, 1350, 1354, 1362, 1395, 1403, 1424, 1481, 1490, 1496, 1501, 1521, 1526, 1568, 1628, 1652, 1702, 1820, 3027, 3045, 3060, 3064, 3068, 3098, 3100, 3112, 3123, 3124, 3172, 3189, 3199, 3209, 3216, 3461, 3635
Zero-point energy: 773 kJ/mol
Entropy at 298.15 K (vibrations below 60 cm^-1 counted as 60): 537.1 J/(mol K)
Rotational constants (GHz): 0.680, 0.252, 0.205